Reaction enthalpies from bond strengths, computed (gas phase, 298.15 K, bond dissociation enthalpies in kcal/mol, ±0.5 kcal/mol)

Clc1ccc(Cl)s1 + hydrogen chloride (Cl) -> chlorine (ClCl) + 2-chlorothiophene (Clc1cccs1)
Broken: Cl-C in Clc1ccc(Cl)s1 97.4, Cl-H in hydrogen chloride (Cl) 103.0
Formed: Cl-Cl in chlorine (ClCl) 57.8, C-H in 2-chlorothiophene (Clc1cccs1) 117.7
ΔH = 200.4 - 175.5 = 24.9 kcal/mol

N#Cc1ccc(C=O)s1 + chlorine (ClCl) -> N#Cc1cc(Cl)c(C=O)s1 + hydrogen chloride (Cl)
Broken: C-H in N#Cc1ccc(C=O)s1 116.8, Cl-Cl in chlorine (ClCl) 57.8
Formed: C-Cl in N#Cc1cc(Cl)c(C=O)s1 97.4, H-Cl in hydrogen chloride (Cl) 103.0
ΔH = 174.6 - 200.4 = -25.8 kcal/mol

N#Cc1ccc(CN)s1 + chloromethane (CCl) -> methylamine (CN) + N#Cc1ccc(CCl)s1
Broken: N-C in N#Cc1ccc(CN)s1 69.8, C-Cl in chloromethane (CCl) 83.6
Formed: N-C in methylamine (CN) 84.2, C-Cl in N#Cc1ccc(CCl)s1 66.6
ΔH = 153.4 - 150.8 = 2.6 kcal/mol